**Geometry (computed, isolated molecules, Å, at the energy minimum)**

29
C8H14BCl3O3
C 2.16 -0.97 -0.24
H -4.08 -1.26 0.88
H 2.95 -1.61 0.15
H -2.31 -1.62 -0.70
H 2.19 0.76 -2.31
Cl 2.77 2.87 -1.52
H -1.26 -1.42 1.90
C 2.62 0.48 -0.24
H -0.11 -0.54 -1.72
C -0.36 0.25 -1.01
H 0.54 -2.25 0.35
H 0.14 1.98 -2.18
H 0.28 2.21 -0.44
Cl -2.06 0.69 -1.45
C -1.54 -0.94 0.96
H 3.70 0.52 -0.38
O -1.97 -2.01 0.11
H 1.98 -1.30 -1.27
O -2.44 1.25 1.88
H -0.08 0.60 1.08
B -2.73 0.04 1.34
H -3.23 1.73 2.15
C 0.48 1.51 -1.25
H 2.41 0.96 0.72
C 0.90 -1.25 0.57
C 1.97 1.26 -1.37
Cl 1.36 -1.31 2.32
O -4.03 -0.36 1.24
C -0.27 -0.27 0.44
SMILES: OB(O)[C@@H](O)[C@H]1[C@H](Cl)CC[C@H](Cl)C[C@@H]1Cl

16
C4H10ClN
H -2.03 1.03 -0.87
H -0.83 -0.26 2.26
H -0.45 1.83 -0.74
C -0.95 0.86 -0.87
N -0.61 -0.07 0.19
Cl 2.99 -1.60 -0.75
H -0.60 1.42 1.72
H 0.71 -2.16 -0.89
H -0.68 0.46 -1.84
C 1.25 -1.22 -0.91
H -2.14 0.60 1.44
H 1.13 -0.75 -1.87
C 0.82 -0.33 0.24
H 1.41 0.60 0.23
C -1.07 0.45 1.47
H 1.04 -0.85 1.17
SMILES: CN(C)CCCl

44
C15H23N3O3
H -0.48 -3.28 -2.98
H 2.32 0.32 2.73
C -1.94 0.26 0.33
C -0.48 -0.10 -0.05
H 0.90 1.16 3.38
H -1.39 3.28 5.52
H 2.63 -1.62 -4.49
H 1.84 -2.30 -1.26
C 1.34 -0.96 -2.88
H 0.47 -0.87 -3.54
H -0.57 -0.67 2.54
N -2.04 1.31 3.03
H -1.91 -2.61 -1.00
C -1.86 2.19 2.05
H 1.91 -3.04 -2.85
C -0.02 0.66 -1.29
H 0.07 1.70 -0.98
H -2.22 -0.33 1.20
C -1.52 2.99 4.48
C 1.33 -2.36 -2.22
H 1.38 -0.40 4.05
H 2.63 0.13 -4.25
H -1.34 -1.28 -2.01
O -0.38 -1.50 -0.19
C 0.44 -0.54 2.14
H 0.84 -1.52 1.89
N -1.32 3.93 3.55
H -1.36 4.22 1.50
C -1.02 -2.06 -1.32
O -2.31 2.56 -0.21
H 3.49 -0.92 -3.12
H 2.01 -0.01 -1.06
C 1.32 0.21 -1.88
O 0.41 0.28 0.96
C 1.31 0.18 3.14
C -0.04 -2.99 -2.01
H -2.59 0.03 -0.51
H 0.07 -3.90 -1.43
N -1.88 1.72 4.29
C 2.59 -0.83 -3.74
C -1.50 3.51 2.31
C -2.07 1.73 0.64
H 1.73 1.08 -2.40
H -0.79 0.65 -2.06
SMILES: CCO[C@@]1(CC(=O)c2cncnn2)CC[C@@H](C)CCCO1

44
C15H23N3O3
N 3.55 0.12 -1.22
H 0.28 2.61 -2.34
H 0.09 -2.89 1.14
C -0.65 0.96 -3.93
C 4.31 0.93 -0.49
C 1.59 -1.42 1.46
C -0.90 0.82 -2.42
C 2.58 -0.54 0.74
H -1.61 -2.26 -0.91
H 5.01 1.54 -1.05
H -3.26 -0.37 3.45
H 0.29 2.93 0.12
O -1.75 -1.24 1.49
H -1.28 1.80 1.55
H 0.97 1.26 -1.46
H -1.31 0.32 -4.50
H -2.06 1.00 0.19
H 3.34 0.38 2.54
H 0.81 -2.21 -0.34
C -1.10 1.37 0.57
C -2.62 -1.21 3.68
C 0.03 1.79 -1.67
H -0.80 1.99 -4.25
C -0.73 -0.66 -2.05
H -0.80 -0.24 3.03
C -1.36 -1.17 2.86
H 0.34 -0.88 -1.98
C -1.45 -1.19 -0.81
H -3.17 -2.13 3.49
H -2.45 -0.75 -0.74
C -0.75 -1.00 0.53
O -0.18 0.28 0.70
C -0.51 2.39 -0.38
N 4.29 1.08 0.84
H -2.37 -1.18 4.74
H -1.94 1.11 -2.23
H -1.10 -1.25 -2.89
C 0.44 -1.98 0.66
O 1.77 -1.64 2.64
H -0.69 -2.00 3.10
H -1.29 3.12 -0.61
C 3.41 0.32 1.46
H 0.38 0.69 -4.16
N 2.65 -0.63 -0.58
SMILES: CCO[C@@]1(CC(=O)c2cncnn2)CC[C@H](C)CCCO1

30
C12H16O2
H -2.15 0.89 1.82
H -2.79 3.39 0.89
H -1.02 -1.41 -1.04
C -0.03 -1.04 1.67
C -0.25 -0.85 -1.57
H 1.72 -1.76 2.70
C 0.93 -0.55 -0.62
H -0.90 -1.49 1.18
O 0.05 1.19 -2.91
C 1.01 -2.12 1.95
H -1.57 -0.00 -3.03
H 0.54 -3.00 2.39
H -1.49 0.94 -1.55
H 0.13 -1.50 -2.35
H -0.38 -0.60 2.60
C 1.72 -1.82 -0.42
C -0.89 0.36 -2.25
H 2.27 -2.17 -1.29
C -1.55 1.52 1.18
C -0.33 1.22 0.67
H 2.37 -3.41 0.76
C 0.56 0.03 0.76
C -0.85 3.22 -0.07
H 0.46 1.74 -2.23
H 1.58 0.16 -1.13
H -0.64 4.11 -0.64
C 1.76 -2.51 0.71
O 0.12 2.26 -0.09
H 1.50 0.36 1.21
C -1.89 2.83 0.70
SMILES: OCC[C@@H]1C=CCC[C@@H]1c1ccco1

30
C12H16O2
C -0.25 -0.49 -0.23
H 2.09 -0.64 -2.11
H 1.57 0.04 2.54
H -1.11 0.49 2.99
H 0.94 2.03 0.32
C -1.61 -1.33 2.10
C -1.12 -0.10 2.08
C -0.15 1.47 -3.23
H -2.34 -0.80 -0.62
H -0.96 -3.01 0.96
O 2.59 0.01 0.81
C 1.05 0.87 -3.43
H -0.72 2.18 -3.79
O -0.71 1.03 -2.07
H 1.71 1.03 -4.26
H 0.60 -1.09 0.11
H -1.98 -1.74 3.04
H 2.72 0.57 0.04
H 2.51 1.50 2.24
C 0.64 1.46 1.20
C -1.47 -1.41 -0.39
C 1.86 0.76 1.78
C 0.16 0.14 -1.51
H -1.31 -2.08 -1.24
H 0.30 2.20 1.94
H -1.33 1.23 0.44
C -1.70 -2.21 0.88
C -0.56 0.57 0.85
C 1.25 0.01 -2.30
H -2.68 -2.69 0.85
SMILES: OCC[C@@H]1C=CCC[C@H]1c1ccco1